Computed isomers (gas phase, 298.15 K, ±0.01 eV)

**C12H20**

{"isomer": "C1C[C@H](C2CC2)C[C@@H](C2CC2)C1", "enthalpy_above_the_lowest_of_these_ev": 0.062}
{"isomer": "C1C[C@H](C2CC2)C[C@H](C2CC2)C1", "enthalpy_above_the_lowest_of_these_ev": 0.000}

**C9H9BrN2O2**

{"isomer": "C/N=C(/CBr)c1ccc([N+](=O)[O-])cc1", "enthalpy_above_the_lowest_of_these_ev": 0.034}
{"isomer": "C/N=C(\\CBr)c1ccc([N+](=O)[O-])cc1", "enthalpy_above_the_lowest_of_these_ev": 0.000}

**C13H14O**

{"isomer": "C=C(/C=C\\c1ccccc1)CC(C)=O", "enthalpy_above_the_lowest_of_these_ev": 0.202}
{"isomer": "C=C(/C=C/c1ccccc1)CC(C)=O", "enthalpy_above_the_lowest_of_these_ev": 0.000}

**C12H14O3**

{"isomer": "COC(=O)/C=C(/O)CCc1ccccc1", "enthalpy_above_the_lowest_of_these_ev": 0.362}
{"isomer": "COC(=O)/C=C(\\O)CCc1ccccc1", "enthalpy_above_the_lowest_of_these_ev": 0.000}